**Conformers (computed, gas phase, atoms numbered as in the SMILES, hydrogens last, from a machine-learned potential, ±0.004 eV)**

CN(C)[C@@]12SC[C@](N)(S(N)(=O)=O)[C@@H]1SCC[C@H]2N

conformer  shape                                                                                                                                                                                                            relative energy (eV)
1          C1-N2-C4-S5 69°; C6-C7-N8-H27 -180°; C6-C7-S9-N10 168°; C7-S9-N10-H29 -129°; C16-C17-N18-H37 -160°                                                                                                               0.000
2          C1-N2-C4-S5 -70°; C6-C7-N8-H27 173°; C6-C7-S9-N10 73°; C7-S9-N10-H29 -124°; C16-C17-N18-H37 -59°; N2 on C4 axial; S5 on C4 equatorial; C7 on C13 axial; N18 on C17 equatorial                                    0.040
3          C1-N2-C4-S5 61°; C6-C7-N8-H27 -55°; C6-C7-S9-N10 63°; C7-S9-N10-H29 -119°; C16-C17-N18-H37 64°                                                                                                                   0.101
4          C1-N2-C4-S5 -56°; C6-C7-N8-H27 155°; C6-C7-S9-N10 157°; C7-S9-N10-H29 -66°; C16-C17-N18-H37 -138°; N2 on C4 axial; S5 on C4 equatorial; C7 on C13 axial; N18 on C17 equatorial; hydrogen bond N18-H···N2 2.24 Å  0.165
5          C1-N2-C4-S5 170°; C6-C7-N8-H27 176°; C6-C7-S9-N10 -66°; C7-S9-N10-H29 78°; C16-C17-N18-H37 -143°; N2 on C4 axial; S5 on C4 equatorial; C7 on C13 axial; N18 on C17 equatorial; hydrogen bond N18-H···N2 2.28 Å   0.185

CN(C)[C@@]12SCC[C@@]1(NC(=O)[C@@H]1CC[C@@H]3CCCC[C@@H]31)CC[C@@H]2Cl

conformer  shape                                                                                                               relative energy (eV)
1          C1-N2-C4-S5 54°; C7-C8-N9-C10 70°; C8-N9-C10-O11 3°; N9-C10-C12-C13 -160°; C14 on C15 axial; C12 on C20 equatorial  0.000
2          C1-N2-C4-S5 -71°; C7-C8-N9-C10 68°; C8-N9-C10-O11 5°; N9-C10-C12-C13 5°; C14 on C15 axial; C12 on C20 equatorial    0.029
3          C1-N2-C4-S5 54°; C7-C8-N9-C10 68°; C8-N9-C10-O11 6°; N9-C10-C12-C13 11°                                             0.159
4          C1-N2-C4-S5 54°; C7-C8-N9-C10 68°; C8-N9-C10-O11 6°; N9-C10-C12-C13 10°                                             0.160
5          C1-N2-C4-S5 -72°; C7-C8-N9-C10 70°; C8-N9-C10-O11 -4°; N9-C10-C12-C13 -174°                                         0.219

CN(C)[C@@]12SCCCC[C@H]1NC[C@@H]2[Si](C)(C)C

conformer  shape                                   relative energy (eV)
1          C1-N2-C4-S5 58°; C12-C13-Si14-C15 56°   0.000
2          C1-N2-C4-S5 61°; C12-C13-Si14-C15 58°   0.046
3          C1-N2-C4-S5 63°; C12-C13-Si14-C15 170°  0.055
4          C1-N2-C4-S5 58°; C12-C13-Si14-C15 172°  0.164

CN(C)[C@@H]1[C@@H](Br)[C@@H](C=O)[C@H]1CCO

conformer  shape                                                                                                                               relative energy (eV)
1          C1-N2-C4-C5 -91°; C5-C7-C8-O9 72°; C7-C10-C11-C12 152°; C10-C11-C12-O13 49°; C11-C12-O13-H29 -81°; hydrogen bond O13-H···N2 1.99 Å  0.000
2          C1-N2-C4-C5 -71°; C5-C7-C8-O9 69°; C7-C10-C11-C12 -61°; C10-C11-C12-O13 66°; C11-C12-O13-H29 67°                                    0.044
3          C1-N2-C4-C5 -72°; C5-C7-C8-O9 -155°; C7-C10-C11-C12 -70°; C10-C11-C12-O13 180°; C11-C12-O13-H29 -77°                                0.076
4          C1-N2-C4-C5 -70°; C5-C7-C8-O9 -148°; C7-C10-C11-C12 -68°; C10-C11-C12-O13 179°; C11-C12-O13-H29 64°                                 0.109
5          C1-N2-C4-C5 -164°; C5-C7-C8-O9 59°; C7-C10-C11-C12 -68°; C10-C11-C12-O13 61°; C11-C12-O13-H29 174°                                  0.131